Computed enthalpies of isomers of C11H8F4O (isolated molecules, 298.15 K, machine-learned potential, ±0.3 kcal/mol):

isomer	relative enthalpy (kcal/mol)
O=C[C@H](/C=C/F)c1ccc(C(F)(F)F)cc1	1.0
O=C[C@H](/C=C\F)c1ccc(C(F)(F)F)cc1	0.0